**Computed reaction enthalpies from bond strengths (gas phase, 298.15 K, bond dissociation enthalpies in kJ/mol, ±2 kJ/mol)**

COc1nc(CN)cs1 + hydrogen bromide (Br) -> NCc1csc(Br)n1 + methanol (CO): ΔH 34.2 kJ/mol
  broken: C-O in COc1nc(CN)cs1 435.6, Br-H in hydrogen bromide (Br) 364.7
  formed: C-Br in NCc1csc(Br)n1 328.0, O-H in methanol (CO) 438.1